Calculated tautomeric equilibria (gas phase, 298.15 K, ±0.6 kcal/mol):

tautomer A: tautomer B; ΔH (A to B) (kcal/mol); ΔG (A to B) (kcal/mol)
C#CC(N)=C(O)NCN(C)C: C#CC(N)C(=O)NCN(C)C; -14.5; -14.7
C#CC(N)C(O)=NCN(C)C: C#CC(N)C(=O)NCN(C)C; -11.0; -11.4
C#CC(=N)C(O)NCN(C)C: C#CC(N)C(=O)NCN(C)C; -19.9; -20.6
CC(C)c1cccc(C=CC=CO)c1: CC(C)c1cccc(C=CCC=O)c1; -2.8; -3.3
C=CCOC(=O)C1C=C(OC(F)(F)F)C=N1: C=CCOC(=O)c1cc(OC(F)(F)F)c[nH]1; -21.8; -21.3
C=CCOC(O)=C1C=C(OC(F)(F)F)C=N1: C=CCOC(=O)c1cc(OC(F)(F)F)c[nH]1; -24.6; -24.4
CN(C)c1cccc2c1=NC(=C(N)O)C=2: CN(C)c1cccc2cc(C(N)=O)[nH]c12; -25.2; -25.9
CN(C)c1cccc2cc(C(=N)O)[nH]c12: CN(C)c1cccc2cc(C(N)=O)[nH]c12; -12.8; -13.5
CN(C)c1cccc2c1=NC(C(=N)O)C=2: CN(C)c1cccc2cc(C(N)=O)[nH]c12; -41.9; -42.4
CN(C)c1cccc2c1=NC(C(N)=O)C=2: CN(C)c1cccc2cc(C(N)=O)[nH]c12; -27.9; -28.3
C=CCC(=CO)CSC: C=CCC(C=O)CSC; -3.5; -4.3
C=C1NC(C(=O)OC)=CO1: COC(=O)c1coc(C)n1; -23.1; -23.4
C=C(O)Oc1cccc(NC(O)=CSC)c1: CSCC(=O)Nc1cccc(OC(C)=O)c1; -45.5; -45.9
C=C(O)Oc1cccc(N=C(O)CSC)c1: CSCC(=O)Nc1cccc(OC(C)=O)c1; -37.0; -37.6
C=C(O)Oc1cccc(NC(=O)CSC)c1: CSCC(=O)Nc1cccc(OC(C)=O)c1; -24.5; -24.9
CSC=C(O)Nc1cccc(OC(C)=O)c1: CSCC(=O)Nc1cccc(OC(C)=O)c1; -20.0; -19.9
C=c1ccc(=C(O)C2CC2)cc1: Cc1ccc(C(=O)C2CC2)cc1; -31.7; -32.5
C=C1C=CC(C(O)=C2CC2)C=C1: Cc1ccc(C(=O)C2CC2)cc1; -53.6; -53.7
Cc1ccc(C(O)=C2CC2)cc1: Cc1ccc(C(=O)C2CC2)cc1; -22.2; -21.9
C=C1C=CC(C(=O)C2CC2)C=C1: Cc1ccc(C(=O)C2CC2)cc1; -29.6; -30.1
C=C(O)c1c(CC)cccc1[N+](=O)[O-]: CCc1cccc([N+](=O)[O-])c1C(C)=O; -12.0; -12.3
CC(O)=CCSCc1cccs1: CC(=O)CCSCc1cccs1; -8.2; -8.1
C=C(O)CCSCc1cccs1: CC(=O)CCSCc1cccs1; -12.5; -12.3
CC(O)=CCC(C)F: CC(=O)CCC(C)F; -9.9; -10.8
C=C(O)CCC(C)F: CC(=O)CCC(C)F; -12.3; -12.9
C=C(O)Oc1cccc(NCC(C)C)c1: CC(=O)Oc1cccc(NCC(C)C)c1; -23.9; -24.3